**Vibrations, calculated (isolated molecules, harmonic)**

CC(=O)OCNC(=O)OCC(F)(F)F, C6H8F3NO4

Frequencies (harmonic, cm-1): 20, 30, 50, 52, 72, 83, 93, 145, 200, 240, 282, 310, 340, 384, 425, 496, 536, 542, 583, 599, 622, 673, 703, 706, 789, 855, 858, 916, 992, 1008, 1051, 1076, 1083, 1151, 1208, 1212, 1226, 1242, 1294, 1323, 1344, 1350, 1410, 1440, 1447, 1480, 1487, 1488, 1490, 1551, 1792, 1821, 3068, 3103, 3120, 3144, 3170, 3185, 3198, 3640
Zero-point energy: 413.9 kJ/mol
Entropy at 298.15 K (vibrations below 60 cm^-1 counted as 60): 510.0 J/(mol K)
Rotational constants (GHz): 1.203, 0.328, 0.297

C1C[C@@H]2CC[C@@H]3CC[C@@]23CN1, C10H17N

Frequencies (harmonic, cm-1): 151, 186, 219, 260, 285, 327, 374, 415, 461, 473, 535, 576, 603, 640, 714, 802, 814, 818, 866, 879, 900, 914, 924, 937, 965, 977, 1019, 1037, 1061, 1065, 1100, 1112, 1125, 1165, 1170, 1186, 1204, 1209, 1227, 1230, 1244, 1250, 1265, 1280, 1303, 1316, 1337, 1344, 1353, 1376, 1396, 1426, 1434, 1479, 1484, 1486, 1491, 1504, 1512, 1515, 1522, 2936, 2960, 2985, 3028, 3041, 3056, 3062, 3067, 3075, 3077, 3086, 3092, 3096, 3116, 3123, 3137, 3534
Zero-point energy: 680.2 kJ/mol
Entropy at 298.15 K (vibrations below 60 cm^-1 counted as 60): 378.4 J/(mol K)
Rotational constants (GHz): 1.748, 1.109, 0.875

C1C[C@@H]2CC[C@@H]3CC[C@]23CN1, C10H17N

Frequencies (harmonic, cm-1): 91, 161, 198, 263, 306, 325, 374, 394, 447, 478, 509, 566, 587, 655, 740, 781, 818, 836, 876, 894, 901, 921, 940, 960, 972, 984, 1011, 1023, 1050, 1076, 1093, 1103, 1139, 1152, 1167, 1178, 1199, 1205, 1226, 1238, 1254, 1267, 1279, 1293, 1306, 1316, 1331, 1337, 1342, 1352, 1381, 1410, 1419, 1478, 1482, 1488, 1494, 1495, 1504, 1510, 1517, 2930, 2930, 2964, 3037, 3040, 3045, 3054, 3062, 3069, 3078, 3081, 3086, 3088, 3100, 3106, 3127, 3545
Zero-point energy: 678.5 kJ/mol
Entropy at 298.15 K (vibrations below 60 cm^-1 counted as 60): 384.4 J/(mol K)
Rotational constants (GHz): 1.908, 1.058, 0.844